## Conformers (calculated, isolated molecules, atoms numbered as in the SMILES, hydrogens last, from a machine-learned potential, ±0.4 kJ/mol)

### CC[C@@H]1CC[C@]1(CC)OC1(NN)CNCNC1

conformer: shape, relative energy (kJ/mol)
- 1: C1-C2-C3-C4 -80°; C5-C6-C7-C8 174°; C5-C6-O9-C10 52°; C6-O9-C10-N11 -74°; O9-C10-N11-N12 -44°; O9 on C10 equatorial; N11 on C10 axial; hydrogen bond N12-H···O9 2.27 Å, 0.0
- 2: C1-C2-C3-C4 -79°; C5-C6-C7-C8 -65°; C5-C6-O9-C10 -179°; C6-O9-C10-N11 -94°; O9-C10-N11-N12 -58°; O9 on C10 equatorial; N11 on C10 axial, 18.7
- 3: C1-C2-C3-C4 -76°; C5-C6-C7-C8 47°; C5-C6-O9-C10 77°; C6-O9-C10-N11 80°; O9-C10-N11-N12 52°; O9 on C10 equatorial; N11 on C10 axial; hydrogen bond N12-H···O9 2.17 Å, 28.7
- 4: C1-C2-C3-C4 48°; C5-C6-C7-C8 49°; C5-C6-O9-C10 169°; C6-O9-C10-N11 -81°; O9-C10-N11-N12 -53°; O9 on C10 equatorial; N11 on C10 axial, 29.6

### N[C@@H]([SiH3])C(=O)NCC1CCC1

- 1: H12-N1-C2-Si3 43°; N1-C2-C4-O5 166°; C2-C4-N6-C7 -175°; C4-N6-C7-C8 95°; N6-C7-C8-C9 -56°, 0.0
- 2: H12-N1-C2-Si3 161°; N1-C2-C4-O5 171°; C2-C4-N6-C7 -170°; C4-N6-C7-C8 80°; N6-C7-C8-C9 172°, 0.3
- 3: H12-N1-C2-Si3 84°; N1-C2-C4-O5 -168°; C2-C4-N6-C7 -178°; C4-N6-C7-C8 97°; N6-C7-C8-C9 -54°; hydrogen bond N6-H···N1 2.16 Å, 1.9
- 4: H12-N1-C2-Si3 83°; N1-C2-C4-O5 -166°; C2-C4-N6-C7 -177°; C4-N6-C7-C8 99°; N6-C7-C8-C9 54°; hydrogen bond N6-H···N1 2.16 Å, 1.9
- 5: H12-N1-C2-Si3 81°; N1-C2-C4-O5 -167°; C2-C4-N6-C7 177°; C4-N6-C7-C8 -95°; N6-C7-C8-C9 170°, 2.2

### COC/C(O)=C/c1ccc(OC)cc1

- 1: C1-O2-C3-C4 71°; O2-C3-C4-O5 43°; C3-C4-O5-H20 -15°; C4-C6-C7-C8 -175°; C9-C10-O11-C12 0°; hydrogen bond O5-H···O2 2.14 Å, 0.0
- 2: C1-O2-C3-C4 171°; O2-C3-C4-O5 -42°; C3-C4-O5-H20 21°; C4-C6-C7-C8 176°; C9-C10-O11-C12 -179°; hydrogen bond O5-H···O2 2.06 Å, 3.7
- 3: C1-O2-C3-C4 -173°; O2-C3-C4-O5 42°; C3-C4-O5-H20 -21°; C4-C6-C7-C8 6°; C9-C10-O11-C12 -179°; hydrogen bond O5-H···O2 2.06 Å, 4.0
- 4: C1-O2-C3-C4 -178°; O2-C3-C4-O5 -179°; C3-C4-O5-H20 -172°; C4-C6-C7-C8 44°; C9-C10-O11-C12 180°, 10.8

### COC/C(O)=C\c1ccc(OC)cc1

- 1: C1-O2-C3-C4 74°; O2-C3-C4-O5 38°; C3-C4-O5-H20 -14°; C4-C6-C7-C8 141°; C9-C10-O11-C12 179°; hydrogen bond O5-H···O2 2.07 Å, 0.0
- 2: C1-O2-C3-C4 74°; O2-C3-C4-O5 37°; C3-C4-O5-H20 -13°; C4-C6-C7-C8 -41°; C9-C10-O11-C12 -180°; hydrogen bond O5-H···O2 2.06 Å, 0.3
- 3: C1-O2-C3-C4 -73°; O2-C3-C4-O5 -41°; C3-C4-O5-H20 15°; C4-C6-C7-C8 -86°; C9-C10-O11-C12 -180°; hydrogen bond O5-H···O2 2.12 Å, 6.9
- 4: C1-O2-C3-C4 172°; O2-C3-C4-O5 -48°; C3-C4-O5-H20 24°; C4-C6-C7-C8 -53°; C9-C10-O11-C12 0°; hydrogen bond O5-H···O2 2.12 Å, 7.9